Tautomeric equilibria, computed (gas phase, 298.15 K, machine-learned potential, ±3 kJ/mol)

tautomer A: tautomer B | ΔH (A to B) (kJ/mol) | ΔG (A to B) (kJ/mol)
CC(=O)OCc1cnccc1CCNc1ccn(C=O)c1: C=C(O)OCc1cnccc1CCNc1ccn(C=O)c1 | 116 | 115
CC(=O)ON(CN)C(N)(O)Cc1nnns1: C=C(O)ON(CN)C(N)(O)Cc1nnns1 | 93 | 97
CC(=O)ON=Cc1ncnc(C=O)n1: C=C(O)ON=Cc1ncnc(C=O)n1 | 89 | 90